Distorted molecules, calculated positions (bohr), displacements from the relaxed shape (bohr), forces (hartree/bohr, ±0.00018) and work on the way back, half of force times distance (hartree). Atoms in the order of the SMILES, hydrogens last

C#CC/N=C/c1ccc(Cl)cc1:

20
positions, displacements, forces, work
C 5.774 5.340 4.086 -0.361 0.015 0.281 0.4680 0.0320 0.3914 0.0292
C 4.528 5.274 2.546 0.428 -0.024 -0.241 -0.4443 0.0032 -0.3665 0.0510
C 1.596 5.456 1.643 -0.048 0.189 0.128 0.0573 -0.0669 -0.0133 0.0085
N 0.647 2.678 1.805 0.085 -0.059 0.263 -0.0019 -0.0079 -0.1049 0.0136
C 0.347 1.641 -0.543 0.168 -0.082 0.058 -0.0558 0.0159 0.0066 0.0051
C -1.377 -0.820 -1.101 -0.473 -0.004 -0.236 0.1219 0.0558 0.1304 0.0443
C -1.264 -1.969 -3.366 0.059 -0.174 -0.092 -0.0063 0.0716 -0.0546 0.0039
C -2.272 -4.187 -3.347 0.068 0.009 0.245 -0.0601 -0.1799 -0.1391 0.0199
C -2.942 -6.007 -1.355 -0.012 -0.397 0.110 -0.0042 0.0045 -0.1816 0.0109
Cl -4.078 -8.928 -1.962 0.109 -0.324 -0.133 -0.0020 0.0008 0.0047 0.0006
C -2.504 -4.758 0.548 0.021 -0.090 -0.410 0.0264 0.0157 0.3082 0.0636
C -1.271 -2.407 1.044 0.244 -0.133 -0.206 -0.0622 0.0312 0.0322 0.0130
H 8.122 5.674 4.564 0.195 0.323 -0.141 -0.0886 -0.0154 0.0005 0.0112
H -0.012 6.334 2.654 -0.369 -0.187 0.130 0.0308 0.0145 0.0021 0.0069
H 1.998 6.017 -0.297 0.132 0.016 0.113 -0.0256 0.0053 -0.0034 0.0018
H 0.527 2.450 -2.634 -0.119 -0.251 -0.267 0.0149 0.0057 0.0490 0.0081
H -0.952 -0.828 -5.133 -0.102 -0.153 -0.215 -0.0013 -0.0184 0.0187 0.0005
H -2.755 -5.281 -5.567 -0.087 -0.314 -0.114 0.0200 0.0366 0.0638 0.0103
H -2.955 -5.859 2.710 0.045 -0.044 0.131 0.0125 0.0265 -0.0609 0.0043
H -1.154 -1.517 3.369 0.021 -0.017 0.260 0.0005 -0.0309 -0.0833 0.0106

Sum of the work: 0.3173 hartree. Energy above the relaxed shape: 0.3789 hartree

COc1ccc([C@H]2N[C@H]2C(C)C)cc1:

31
positions, displacements, forces, work
C 4.852 -7.679 1.725 0.000 0.000 0.000 -0.0009 -0.0005 0.0004 0.0000
O 2.916 -6.563 3.188 0.000 0.000 0.000 -0.0012 -0.0009 0.0015 0.0000
C 2.329 -4.116 2.656 0.000 0.000 0.000 0.0029 -0.0192 0.0061 0.0000
C 0.439 -3.040 4.151 0.000 0.000 0.000 -0.0013 0.0003 0.0011 0.0000
C -0.283 -0.560 3.754 0.000 0.000 0.000 -0.0143 0.0034 0.0136 0.0000
C 0.846 0.906 1.867 0.000 0.000 0.000 -0.0658 0.0124 0.0633 0.0000
C -0.001 3.558 1.481 0.000 0.000 0.000 0.0055 -0.0006 -0.0058 0.0000
N 1.061 4.950 -0.676 0.000 0.000 0.000 -0.0010 0.0001 0.0005 0.0000
C -1.644 4.334 -0.668 0.000 0.000 0.000 0.0010 -0.0005 0.0002 0.0000
C -2.553 2.507 -2.644 0.000 0.000 0.000 0.0002 -0.0001 -0.0001 0.0000
C -5.015 1.281 -1.796 0.000 0.000 0.000 0.0002 -0.0002 -0.0001 0.0000
C -2.854 3.861 -5.167 0.000 0.000 0.000 -0.0001 -0.0002 -0.0003 0.0000
C 2.549 -0.408 0.691 -0.178 -0.225 0.289 0.0967 0.1278 -0.1611 0.0463
C 3.477 -2.682 0.777 0.000 0.000 0.000 0.0099 -0.0904 0.0318 0.0000
H 4.344 -7.736 -0.273 0.000 0.000 0.000 -0.0001 0.0000 0.0001 0.0000
H 6.633 -6.667 1.949 0.000 0.000 0.000 0.0006 0.0002 0.0001 0.0000
H 5.061 -9.595 2.431 0.000 0.000 0.000 0.0001 0.0006 -0.0004 0.0000
H -0.427 -4.179 5.608 0.000 0.000 0.000 0.0003 0.0001 -0.0003 0.0000
H -1.746 0.259 4.928 0.000 0.000 0.000 -0.0013 -0.0015 0.0021 0.0000
H -0.273 4.617 3.216 0.000 0.000 0.000 0.0006 -0.0016 0.0001 0.0000
H 1.339 6.781 -0.195 0.000 0.000 0.000 0.0003 0.0000 0.0000 0.0000
H -2.940 5.879 -0.276 0.000 0.000 0.000 -0.0003 0.0000 0.0001 0.0000
H -1.111 1.045 -2.846 0.000 0.000 0.000 0.0002 0.0000 0.0001 0.0000
H -6.481 2.707 -1.521 0.000 0.000 0.000 -0.0001 0.0000 0.0000 0.0000
H -5.694 -0.055 -3.209 0.000 0.000 0.000 0.0000 0.0001 0.0001 0.0000
H -4.763 0.267 -0.020 0.000 0.000 0.000 0.0000 0.0000 0.0001 0.0000
H -1.078 4.723 -5.748 0.000 0.000 0.000 0.0001 0.0001 0.0001 0.0000
H -4.280 5.346 -5.026 0.000 0.000 0.000 0.0000 0.0001 0.0000 0.0000
H -3.453 2.552 -6.641 0.000 0.000 0.000 0.0000 0.0000 0.0001 0.0000
H 3.617 0.945 -1.050 0.000 0.000 0.000 -0.0300 -0.0372 0.0482 0.0000
H 4.951 -3.468 -0.395 0.000 0.000 0.000 -0.0019 0.0077 -0.0016 0.0000

Sum of the work: 0.0463 hartree. Energy above the relaxed shape: 0.0511 hartree